Geometry (computed, isolated molecules, Å, at the energy minimum)

24
C8H11F3O2
H -0.7280 -0.4134 -2.6159
C -2.1697 1.3347 1.6576
C -0.4038 1.5743 -0.1096
F 3.6274 -1.7253 -1.3438
H 0.4320 0.8959 -2.3869
H 0.2705 -0.9404 0.6081
H -2.5614 0.5665 0.9925
F 2.2886 -3.3359 -1.8188
C 0.9881 -1.3267 -0.0970
H -2.7616 0.3062 3.4755
F 3.3299 -2.3055 -3.3921
H -0.4754 2.7748 1.5581
H -1.4819 1.4965 3.7101
C -0.9581 1.9574 1.0382
O -0.9475 0.5785 -0.8781
C -0.0971 0.0827 -1.8799
H -1.1142 -0.0483 2.9512
H 1.7270 -2.0322 0.2422
H -2.9504 2.0915 1.7624
C 2.7267 -2.1477 -2.2287
O 1.7273 -1.2612 -2.4126
H 0.4885 2.0380 -0.5137
C 0.9092 -0.8969 -1.3481
C -1.8660 0.7367 3.0295

Structure: C=C(CO/C=C\CC)OC(F)(F)F

24
C8H14OS
C 1.6082 0.3194 -3.0834
H -2.0262 1.0535 2.9127
C 0.6874 -0.2160 -0.8210
C 3.8161 -0.9496 -0.2860
H -1.7559 1.9317 -0.4381
C -1.3474 0.4311 0.9930
H 1.2027 -0.0298 0.1267
H -3.9613 -0.5372 1.1608
H -2.9471 1.7066 1.5747
H 2.3480 0.1661 -3.8546
C -2.4500 0.8049 1.9368
C 1.6799 -0.3546 -1.9357
H 4.6751 -1.6031 -0.1526
H 3.2202 -0.9686 0.6221
C -1.1418 1.0890 -0.1500
H 0.8036 1.0187 -3.2567
H -0.7321 -0.4171 1.2650
C -3.4703 -0.3172 2.1078
H 0.1319 -1.1536 -0.7144
H -2.9853 -1.2314 2.4504
S 2.9106 -1.6030 -1.7085
O -0.1960 0.8496 -1.0959
H -4.2339 -0.0492 2.8370
H 4.1637 0.0597 -0.4902

Structure: C=C(CO/C=C/CC)SC